Vibrations, computed (isolated molecules, harmonic)

CS[C@@H]1CC[C@H](C(F)(F)F)CN1, C7H12F3NS:

Vibrational wavenumbers, cm⁻¹: 51, 59, 70, 136, 160, 175, 178, 236, 269, 332, 363, 395, 415, 457, 478, 565, 574, 594, 676, 718, 745, 779, 829, 888, 899, 933, 972, 981, 986, 1012, 1068, 1103, 1127, 1152, 1165, 1186, 1214, 1251, 1264, 1298, 1328, 1335, 1351, 1366, 1376, 1386, 1395, 1434, 1469, 1482, 1491, 1493, 1494, 1509, 3025, 3038, 3047, 3054, 3058, 3063, 3091, 3106, 3121, 3137, 3157, 3515
Zero-point energy: 509 kJ/mol
Entropy at 298.15 K (vibrations below 60 cm^-1 counted as 60): 459.3 J/(mol K)
Rotational constants (GHz): 1.660, 0.436, 0.419

CS[C@@H]1CC[C@@H](C)[C@@H](CO[C@@]2(NCS)CSC[C@H]2Cl)OC1, C14H26ClNO2S3:

Vibrational wavenumbers, cm⁻¹: 18, 28, 39, 42, 59, 68, 76, 85, 107, 114, 140, 157, 170, 178, 206, 226, 238, 244, 263, 266, 274, 313, 318, 333, 344, 350, 363, 376, 385, 433, 441, 480, 499, 544, 558, 594, 621, 629, 665, 699, 715, 738, 751, 761, 773, 795, 807, 835, 845, 897, 904, 929, 932, 949, 974, 977, 986, 1005, 1024, 1027, 1034, 1046, 1060, 1067, 1096, 1112, 1116, 1142, 1144, 1149, 1162, 1172, 1191, 1205, 1217, 1226, 1244, 1250, 1261, 1265, 1274, 1289, 1306, 1316, 1326, 1330, 1348, 1355, 1360, 1365, 1382, 1384, 1396, 1402, 1410, 1418, 1438, 1469, 1476, 1477, 1494, 1494, 1497, 1504, 1506, 1508, 1510, 1522, 1525, 2709, 3006, 3019, 3022, 3026, 3027, 3032, 3035, 3036, 3044, 3073, 3074, 3079, 3085, 3089, 3095, 3097, 3102, 3102, 3131, 3133, 3145, 3145, 3149, 3154, 3559
Zero-point energy: 1041 kJ/mol
Entropy at 298.15 K (vibrations below 60 cm^-1 counted as 60): 681.6 J/(mol K)
Rotational constants (GHz): 0.422, 0.107, 0.095

CS[C@@H]1CC[C@@H](C)[C@@H](CO[C@]2(NCS)CSC[C@H]2Cl)OC1, C14H26ClNO2S3:

Vibrational wavenumbers, cm⁻¹: 20, 22, 42, 51, 56, 68, 77, 85, 129, 138, 146, 154, 168, 177, 206, 219, 233, 246, 255, 277, 280, 287, 305, 326, 331, 340, 364, 376, 400, 405, 433, 463, 501, 513, 564, 583, 615, 626, 652, 672, 722, 742, 745, 755, 776, 802, 813, 840, 859, 898, 919, 930, 932, 946, 976, 976, 988, 1005, 1024, 1029, 1052, 1059, 1068, 1088, 1097, 1114, 1122, 1132, 1140, 1150, 1166, 1174, 1180, 1195, 1225, 1230, 1240, 1255, 1262, 1271, 1283, 1315, 1320, 1324, 1331, 1345, 1348, 1355, 1360, 1363, 1380, 1382, 1393, 1399, 1411, 1417, 1439, 1477, 1477, 1485, 1489, 1489, 1493, 1496, 1504, 1506, 1508, 1522, 1542, 2704, 2993, 3020, 3022, 3026, 3030, 3031, 3038, 3040, 3043, 3068, 3072, 3076, 3082, 3088, 3092, 3103, 3106, 3109, 3115, 3127, 3129, 3144, 3154, 3178, 3577
Zero-point energy: 1041 kJ/mol
Entropy at 298.15 K (vibrations below 60 cm^-1 counted as 60): 680.9 J/(mol K)
Rotational constants (GHz): 0.430, 0.103, 0.097

CS[C@@H]1CC[C@@H](C=O)[C@@H]2[C@@H](C)SCN[C@@]2(B(O)O)C1, C12H22BNO3S2:

Vibrational wavenumbers, cm⁻¹: 50, 60, 71, 91, 100, 116, 125, 128, 138, 149, 177, 214, 221, 241, 246, 256, 264, 302, 308, 315, 331, 348, 374, 396, 426, 442, 463, 500, 519, 532, 559, 584, 601, 666, 700, 701, 726, 737, 742, 801, 812, 854, 870, 888, 922, 946, 954, 977, 980, 993, 1014, 1026, 1032, 1042, 1054, 1064, 1077, 1097, 1109, 1125, 1129, 1148, 1166, 1168, 1193, 1234, 1258, 1270, 1288, 1295, 1304, 1313, 1314, 1329, 1338, 1350, 1361, 1366, 1387, 1389, 1396, 1398, 1409, 1417, 1419, 1471, 1484, 1485, 1488, 1492, 1498, 1499, 1504, 1517, 1750, 2944, 3013, 3017, 3021, 3022, 3030, 3044, 3049, 3050, 3053, 3064, 3083, 3087, 3090, 3101, 3127, 3130, 3131, 3145, 3505, 3767, 3856
Zero-point energy: 907 kJ/mol
Entropy at 298.15 K (vibrations below 60 cm^-1 counted as 60): 602.8 J/(mol K)
Rotational constants (GHz): 0.429, 0.262, 0.219

CS[C@@H]1CC[C@@H](C=O)[C@@H]2[C@H](C)SCN[C@]2(B(O)O)C1, C12H22BNO3S2:

Vibrational wavenumbers, cm⁻¹: 50, 60, 67, 70, 93, 104, 121, 134, 146, 176, 190, 195, 211, 228, 241, 274, 291, 296, 315, 323, 329, 350, 362, 389, 418, 442, 473, 493, 528, 546, 566, 579, 640, 650, 667, 682, 699, 708, 744, 765, 810, 883, 889, 893, 910, 941, 951, 959, 976, 983, 989, 999, 1011, 1020, 1036, 1054, 1062, 1086, 1114, 1123, 1131, 1150, 1169, 1188, 1211, 1226, 1246, 1262, 1273, 1293, 1304, 1308, 1332, 1340, 1347, 1355, 1363, 1370, 1374, 1391, 1405, 1412, 1414, 1417, 1427, 1473, 1481, 1488, 1489, 1490, 1493, 1497, 1504, 1514, 1770, 2915, 2989, 2992, 3010, 3016, 3018, 3023, 3036, 3039, 3042, 3051, 3053, 3065, 3107, 3109, 3110, 3123, 3131, 3143, 3496, 3845, 3876
Zero-point energy: 906 kJ/mol
Entropy at 298.15 K (vibrations below 60 cm^-1 counted as 60): 605.5 J/(mol K)
Rotational constants (GHz): 0.425, 0.264, 0.224

CS[C@@H]1CC[C@@H](C=O)S1, C6H10OS2:

Vibrational wavenumbers, cm⁻¹: 52, 88, 107, 122, 184, 190, 270, 307, 328, 351, 481, 536, 674, 691, 717, 729, 752, 828, 913, 951, 972, 977, 996, 1022, 1060, 1101, 1168, 1176, 1191, 1247, 1283, 1329, 1343, 1354, 1372, 1416, 1475, 1478, 1492, 1496, 1772, 2946, 3040, 3061, 3070, 3080, 3089, 3114, 3128, 3131, 3148
Zero-point energy: 400 kJ/mol
Entropy at 298.15 K (vibrations below 60 cm^-1 counted as 60): 416.7 J/(mol K)
Rotational constants (GHz): 2.777, 0.732, 0.644